Proton affinities, calculated (isolated molecules, 298.15 K, machine-learned potential, ±0.5 kcal/mol)

OOCB(O)O:

ion formed: atom; proton affinity (kcal/mol)
OOCB(O)[OH2+]: O; 189.3
O[OH+]CB(O)O: O; 187.0

CC(=O)CCOCCF:

CC(=[OH+])CCOCCF: O; 210.9

COC(=O)CC=CCC#N:

COC(=[OH+])CC=CCC#N: O; 207.7
COC(=O)CC=CCC#[NH+]: N; 192.9
C[OH+]C(=O)CC=CCC#N: O; 192.4

C=CS(=O)(=O)CCCc1ccccc1:

C=CS(=O)(=[OH+])CCCc1ccccc1: O; 203.9

O=C(OC1CCC2NCCC2OC1)c1ccccc1:

O=C(OC1CCC2[NH2+]CCC2OC1)c1ccccc1: N; 232.0
[OH+]=C(OC1CCC2NCCC2OC1)c1ccccc1: O; 206.4

N#Cc1cc2cccc(C=O)c2[nH]1:

N#Cc1cc2cccc(C=[OH+])c2[nH]1: O; 198.5
[NH+]#Cc1cc2cccc(C=O)c2[nH]1: N; 194.3

CC(=NO)C1CCSC1:

CC(=[NH+]O)C1CCSC1: N; 216.1
CC(=NO)C1CC[SH+]C1: S; 210.0

COC(=O)c1ccnc(C)c1:

COC(=O)c1cc[nH+]c(C)c1: N; 224.5
COC(=[OH+])c1ccnc(C)c1: O; 196.4
C[OH+]C(=O)c1ccnc(C)c1: O; 176.1

C#CCOC(=O)C(N)[N+](=O)[O-]:

C#CCOC(=O)C([NH3+])[N+](=O)[O-]: N; 200.1
C#CCOC(=[OH+])C(N)[N+](=O)[O-]: O; 192.0

FC(F)(F)CNCS:

FC(F)(F)C[NH2+]CS: N; 207.0

CC(C)C(=CC(F)(F)F)c1snnc1C(=O)O:

CC(C)C(=CC(F)(F)F)c1sn[nH+]c1C(=O)O: N; 207.9
CC(C)C(=CC(F)(F)F)c1s[nH+]nc1C(=O)O: N; 201.2
CC(C)C(=CC(F)(F)F)c1snnc1C(O)=[OH+]: O; 197.1
CC(C)C(=CC(F)(F)F)c1snnc1C(=O)[OH2+]: O; 178.6

CC(=O)c1nc2ccc(C(F)(F)F)cc2[nH]1:

CC(=O)c1[nH]c2cc(C(F)(F)F)ccc2[nH+]1: N; 215.4
CC(=[OH+])c1nc2ccc(C(F)(F)F)cc2[nH]1: O; 198.9